Enthalpies of isomers of C4H11FO2Si (calculated, isolated molecules, 298.15 K, from a machine-learned potential, ±1.5 kJ/mol):

{"isomer": "FCCOCOC[SiH3]", "delta_h_relative_to_the_lowest_isomer_listed_kj_per_mol": 129.3}
{"isomer": "O[C@H](CF)[C@H](O)C[SiH3]", "delta_h_relative_to_the_lowest_isomer_listed_kj_per_mol": 36.2}
{"isomer": "COC[SiH2]OCCF", "delta_h_relative_to_the_lowest_isomer_listed_kj_per_mol": 0.0}